Conformers, calculated (isolated molecules, atoms numbered as in the SMILES, hydrogens last, ±0.1 kcal/mol)

C[C@H]1CC[C@@H](S(=O)(=O)N[C@@H]2CC[C@@H]3CCCC[C@@H]3C2)CC1

conformer: shape, energy above the lowest (kcal/mol)
- 1: C4-C5-S6-O7 -173°; C5-S6-N9-C10 -103°; S6-N9-C10-C11 -167°, 0.00
- 2: C4-C5-S6-O7 -51°; C5-S6-N9-C10 136°; S6-N9-C10-C11 -87°, 3.82
- 3: C4-C5-S6-O7 -48°; C5-S6-N9-C10 102°; S6-N9-C10-C11 -145°, 3.97
- 4: C4-C5-S6-O7 180°; C5-S6-N9-C10 -93°; S6-N9-C10-C11 -81°, 4.18
- 5: C4-C5-S6-O7 -46°; C5-S6-N9-C10 -107°; S6-N9-C10-C11 -79°, 5.05

C[C@H]1CC[C@@H](S(=O)(=O)N[C@@H]2CC[C@H]3CCCC[C@@H]3C2)CC1

- 1: C4-C5-S6-O7 -57°; C5-S6-N9-C10 -102°; S6-N9-C10-C11 -85°, 0.00
- 2: C4-C5-S6-O7 70°; C5-S6-N9-C10 95°; S6-N9-C10-C11 -151°, 0.34
- 3: C4-C5-S6-O7 -179°; C5-S6-N9-C10 128°; S6-N9-C10-C11 -85°, 1.28
- 4: C4-C5-S6-O7 70°; C5-S6-N9-C10 -127°; S6-N9-C10-C11 -155°, 1.33
- 5: C4-C5-S6-O7 -58°; C5-S6-N9-C10 95°; S6-N9-C10-C11 -152°, 2.40

C[C@H]1CC[C@@H](S(=O)(=O)N[C@@H]2CC[C@H]3CCCC[C@H]3C2)CC1

- 1: C4-C5-S6-O7 -55°; C5-S6-N9-C10 103°; S6-N9-C10-C11 -75°; C1 on C2 equatorial; S6 on C5 axial; N9 on C10 axial; C14 on C13 axial; C17 on C18 equatorial; C12 on C13 equatorial; C19 on C18 axial, 0.00
- 2: C4-C5-S6-O7 49°; C5-S6-N9-C10 129°; S6-N9-C10-C11 -90°; C1 on C2 equatorial; S6 on C5 axial; N9 on C10 axial; C14 on C13 axial; C17 on C18 equatorial; C12 on C13 equatorial; C19 on C18 axial, 1.10
- 3: C4-C5-S6-O7 -51°; C5-S6-N9-C10 -100°; S6-N9-C10-C11 -77°, 3.53
- 4: C4-C5-S6-O7 70°; C5-S6-N9-C10 94°; S6-N9-C10-C11 -151°, 3.76
- 5: C4-C5-S6-O7 78°; C5-S6-N9-C10 92°; S6-N9-C10-C11 -152°, 5.19